## Conformers (computed, gas phase, atoms numbered as in the SMILES, hydrogens last, machine-learned potential, ±0.004 eV)

### OB(O)[C@@H](Br)COc1ccccc1

| conformer | shape | energy above the lowest (eV) |
| --- | --- | --- |
| 1 | H14-O1-B2-O3 3°; O1-B2-O3-H15 179°; O1-B2-C4-Br5 92°; B2-C4-C6-O7 -51°; C4-C6-O7-C8 -175° | 0.000 |
| 2 | H14-O1-B2-O3 179°; O1-B2-O3-H15 -3°; O1-B2-C4-Br5 -2°; B2-C4-C6-O7 -51°; C4-C6-O7-C8 180° | 0.000 |
| 3 | H14-O1-B2-O3 1°; O1-B2-O3-H15 177°; O1-B2-C4-Br5 -169°; B2-C4-C6-O7 171°; C4-C6-O7-C8 176° | 0.023 |

### OB(O)[C@@H](Br)Cc1ccccc1

| conformer | shape | energy above the lowest (eV) |
| --- | --- | --- |
| 1 | H13-O1-B2-O3 180°; O1-B2-O3-H14 0°; O1-B2-C4-Br5 -6°; B2-C4-C6-C7 -57°; C4-C6-C7-C8 84° | 0.000 |
| 2 | H13-O1-B2-O3 178°; O1-B2-O3-H14 2°; O1-B2-C4-Br5 -68°; B2-C4-C6-C7 -52°; C4-C6-C7-C8 92° | 0.075 |
| 3 | H13-O1-B2-O3 -176°; O1-B2-O3-H14 -179°; O1-B2-C4-Br5 -180°; B2-C4-C6-C7 67°; C4-C6-C7-C8 69° | 0.085 |
| 4 | H13-O1-B2-O3 3°; O1-B2-O3-H14 -3°; O1-B2-C4-Br5 94°; B2-C4-C6-C7 68°; C4-C6-C7-C8 -98° | 0.177 |
| 5 | H13-O1-B2-O3 5°; O1-B2-O3-H14 -4°; O1-B2-C4-Br5 91°; B2-C4-C6-C7 179°; C4-C6-C7-C8 102° | 0.222 |

### OB(O)[C@@H](Br)Cc1ccncc1

| conformer | shape | energy above the lowest (eV) |
| --- | --- | --- |
| 1 | H13-O1-B2-O3 1°; O1-B2-O3-H14 179°; O1-B2-C4-Br5 176°; B2-C4-C6-C7 -59°; C4-C6-C7-C8 81° | 0.000 |
| 2 | H13-O1-B2-O3 -178°; O1-B2-O3-H14 -177°; O1-B2-C4-Br5 -7°; B2-C4-C6-C7 67°; C4-C6-C7-C8 -108° | 0.129 |
| 3 | H13-O1-B2-O3 -3°; O1-B2-O3-H14 3°; O1-B2-C4-Br5 -87°; B2-C4-C6-C7 68°; C4-C6-C7-C8 -99° | 0.174 |

### OB(O)C[C@@H](Br)C(F)F

| conformer | shape | energy above the lowest (eV) |
| --- | --- | --- |
| 1 | H10-O1-B2-O3 2°; O1-B2-O3-H11 -178°; O1-B2-C4-C5 35°; B2-C4-C5-Br6 67°; C4-C5-C7-F8 -52° | 0.000 |
| 2 | H10-O1-B2-O3 -2°; O1-B2-O3-H11 178°; O1-B2-C4-C5 -35°; B2-C4-C5-Br6 -58°; C4-C5-C7-F8 55° | 0.038 |
| 3 | H10-O1-B2-O3 -177°; O1-B2-O3-H11 3°; O1-B2-C4-C5 -136°; B2-C4-C5-Br6 64°; C4-C5-C7-F8 180° | 0.054 |

### OB(O)C[C@@H](Br)[C@H]1CO1

| conformer | shape | energy above the lowest (eV) |
| --- | --- | --- |
| 1 | H10-O1-B2-O3 176°; O1-B2-O3-H11 -2°; O1-B2-C4-C5 -31°; B2-C4-C5-Br6 66°; C4-C5-C7-C8 95° | 0.000 |
| 2 | H10-O1-B2-O3 -177°; O1-B2-O3-H11 3°; O1-B2-C4-C5 -135°; B2-C4-C5-Br6 64°; C4-C5-C7-C8 94° | 0.049 |
| 3 | H10-O1-B2-O3 167°; O1-B2-O3-H11 -3°; O1-B2-C4-C5 115°; B2-C4-C5-Br6 165°; C4-C5-C7-C8 -48° | 0.060 |
| 4 | H10-O1-B2-O3 4°; O1-B2-O3-H11 -1°; O1-B2-C4-C5 41°; B2-C4-C5-Br6 62°; C4-C5-C7-C8 95° | 0.152 |
| 5 | H10-O1-B2-O3 -4°; O1-B2-O3-H11 1°; O1-B2-C4-C5 -47°; B2-C4-C5-Br6 -54°; C4-C5-C7-C8 92° | 0.188 |